**Heats of reaction (calculated, isolated molecules, 298.15 K, from a machine-learned potential, ±0.04 eV)**

reaction: heat of reaction (eV)
CN(C)CC(N=O)c1ccc(N)cc1[N+](=O)[O-] + water (O) → CN(C)CC(N=O)c1ccc(N)cc1 + nitric acid (O[N+](=O)[O-]): 1.212
CCN(C)C + Nc1ccc(CN=O)cc1 → CN(C)CC(N=O)c1ccc(N)cc1 + methane (C): -0.228
CN(C)C(Cl)C(N=O)c1ccc(N)cc1 + hydrogen chloride (Cl) → CN(C)CC(N=O)c1ccc(N)cc1 + chlorine (ClCl): 1.509
CN(C)CC(N=O)c1ccc(N)c(Cl)c1 + hydrogen chloride (Cl) → CN(C)CC(N=O)c1ccc(N)cc1 + chlorine (ClCl): 1.317
CN(C)CC(N=O)c1ccc(N)cc1Cl + hydrogen chloride (Cl) → CN(C)CC(N=O)c1ccc(N)cc1 + chlorine (ClCl): 1.256
CC(N=O)c1ccc(N)cc1 + trimethylamine (CN(C)C) → CN(C)CC(N=O)c1ccc(N)cc1 + methane (C): -0.143
CN(C)CC(N=O)c1ccc(N)c([N+](=O)[O-])c1 + water (O) → CN(C)CC(N=O)c1ccc(N)cc1 + nitric acid (O[N+](=O)[O-]): 1.371
CN(C)CC(Cl)(N=O)c1ccc(N)cc1 + hydrogen chloride (Cl) → CN(C)CC(N=O)c1ccc(N)cc1 + chlorine (ClCl): 1.105